Electron affinities of radicals, calculated (isolated molecules, 298.15 K, ±0.5 kcal/mol)

{"radical": "O=[N+]([O-])C1=CC(CF)=N[N]1", "anion": "O=[N+]([O-])c1cc(CF)n[n-]1", "electron_affinity_kcal_per_mol": 97.8}
{"radical": "O=[N+]([O-])C1=N[N]C=C1", "anion": "O=[N+]([O-])c1cc[n-]n1", "electron_affinity_kcal_per_mol": 95.5}
{"radical": "O=[N+]([O-])C1=CC=N[N]1", "anion": "O=[N+]([O-])c1ccn[n-]1", "electron_affinity_kcal_per_mol": 94.8}
{"radical": "[O]B(O)c1cc(Br)n[nH]1", "anion": "[O-]B(O)c1cc(Br)n[nH]1", "electron_affinity_kcal_per_mol": 91.3}
{"radical": "OB(O)C1=CC(Br)=N[N]1", "anion": "OB(O)c1cc(Br)n[n-]1", "electron_affinity_kcal_per_mol": 83.1}
{"radical": "[O]B(O)c1cc(C2CO2)[nH]n1", "anion": "[O-]B(O)c1cc(C2CO2)[nH]n1", "electron_affinity_kcal_per_mol": 72.4}
{"radical": "OB(O)C1=N[N]C(C2CO2)=C1", "anion": "OB(O)c1cc(C2CO2)[n-]n1", "electron_affinity_kcal_per_mol": 79.2}
{"radical": "[O]B(O)c1cc(O)n[nH]1", "anion": "[O-]B(O)c1cc(O)n[nH]1", "electron_affinity_kcal_per_mol": 84.4}
{"radical": "[O]c1cc(B(O)O)[nH]n1", "anion": "[O-]c1cc(B(O)O)[nH]n1", "electron_affinity_kcal_per_mol": 49.4}
{"radical": "OB(O)C1=CC(O)=N[N]1", "anion": "OB(O)c1cc(O)n[n-]1", "electron_affinity_kcal_per_mol": 68.7}